Bonds broken and formed (calculated, isolated molecules, 298.15 K, bond dissociation enthalpies in kcal/mol, ±0.5 kcal/mol)

CN(C)CC(=O)OCCl + C → COCCl + CN(C)CC=O
Broken: O-C in CN(C)CC(=O)OCCl 93.5, C-H in C 104.7
Formed: O-C in COCCl 84.1, C-H in CN(C)CC=O 87.7
ΔH = 198.2 - 171.8 = 26.4 kcal/mol

CN(C)CC(=O)OCc1ccccc1 + ClCl → CN(CCl)CC(=O)OCc1ccccc1 + Cl
Broken: C-H in CN(C)CC(=O)OCc1ccccc1 92.7, Cl-Cl in ClCl 57.8
Formed: C-Cl in CN(CCl)CC(=O)OCc1ccccc1 81.6, H-Cl in Cl 103.0
ΔH = 150.5 - 184.6 = -34.1 kcal/mol

CN(C)COC(=O)CCl + CCl → CCC(=O)OCN(C)C + ClCl
Broken: C-Cl in CN(C)COC(=O)CCl 76.1, C-Cl in CCl 83.6
Formed: C-C in CCC(=O)OCN(C)C 86.3, Cl-Cl in ClCl 57.8
ΔH = 159.7 - 144.1 = 15.6 kcal/mol